Calculated geometry and vibrations (gas phase, Å, at the energy minimum):

**COCOC(=O)O, C3H6O4**

13
COCOC(=O)O
O -0.79 -0.29 -0.52
C -1.47 0.86 -0.58
H 2.87 -0.04 0.58
H 1.80 -0.31 -0.81
H -2.24 1.93 -1.88
C 1.96 -0.53 0.25
H -1.01 -0.29 1.53
H 2.06 -1.61 0.38
H -0.22 -1.72 0.75
O -1.74 1.11 -1.87
O 0.90 -0.03 1.05
C -0.30 -0.63 0.78
O -1.81 1.55 0.34

Harmonic vibrations (cm^-1): 63, 86, 124, 197, 280, 414, 496, 566, 602, 692, 808, 910, 969, 1056, 1140, 1187, 1200, 1235, 1255, 1350, 1405, 1458, 1481, 1502, 1514, 1521, 1832, 3022, 3063, 3098, 3161, 3172, 3818
Zero-point energy: 63.9 kcal/mol
Entropy at 298.15 K (vibrations below 60 cm^-1 counted as 60): 359.7 J/(mol K)
Rotational constants (GHz): 5.829, 1.621, 1.471

**C[C@H](CN1CSCC[C@H]2SCC[C@@H]2C1)Oc1cncnn1, C14H22N4OS2**

43
C[C@H](CN1CSCC[C@H]2SCC[C@@H]2C1)Oc1cncnn1
C -0.78 0.76 -2.31
H -3.04 -1.03 0.04
N -1.06 -0.50 -0.25
H -1.08 -0.10 -4.27
H -0.43 -2.06 4.31
C -0.63 -1.77 3.28
H 2.10 -4.25 0.82
C -1.31 -0.40 3.34
C 2.48 -3.38 1.35
H 2.80 -1.29 0.92
H 2.80 5.28 -1.38
H 0.05 -2.53 0.65
N 1.11 2.51 -1.58
N 2.07 3.39 -1.21
H -0.61 4.56 -3.60
H 1.28 -0.91 2.89
H -0.56 0.39 3.34
H -1.05 1.61 -0.35
H -2.48 0.83 -1.02
C 0.71 -1.77 2.54
H 2.22 -2.21 -0.46
C -1.39 0.74 -0.92
C 2.13 -2.09 0.62
C 0.17 4.25 -2.92
H -2.57 0.34 -3.42
O -0.79 2.11 -2.83
H 0.95 -0.05 -0.32
H -1.87 -0.31 4.27
C -2.11 -0.99 0.61
H 0.20 0.38 1.20
H 0.25 0.42 -2.26
C 2.02 4.61 -1.70
H -1.89 -1.99 0.94
H -1.29 -2.53 2.88
S 1.64 -3.28 2.97
N 1.10 5.10 -2.56
H 3.55 -3.50 1.50
S -2.57 -0.00 2.08
C -1.57 -0.07 -3.30
C 0.70 -1.73 1.01
C 0.23 -0.40 0.42
C 0.18 2.93 -2.41
H -1.65 -1.09 -2.91

Harmonic vibrations (cm^-1): 20, 23, 42, 57, 70, 88, 92, 125, 158, 169, 192, 204, 206, 236, 247, 277, 299, 310, 328, 347, 365, 400, 429, 436, 465, 481, 493, 524, 550, 556, 592, 629, 647, 674, 707, 708, 772, 777, 828, 837, 863, 870, 892, 903, 921, 925, 932, 947, 964, 976, 981, 1014, 1030, 1041, 1050, 1077, 1087, 1093, 1101, 1118, 1128, 1142, 1158, 1176, 1178, 1186, 1196, 1226, 1238, 1241, 1256, 1281, 1291, 1299, 1306, 1318, 1325, 1332, 1340, 1350, 1357, 1368, 1372, 1380, 1400, 1413, 1417, 1420, 1438, 1460, 1465, 1488, 1490, 1493, 1498, 1500, 1506, 1508, 1517, 1563, 1622, 2961, 3006, 3015, 3031, 3036, 3042, 3047, 3052, 3068, 3074, 3079, 3084, 3085, 3091, 3099, 3101, 3127, 3131, 3139, 3140, 3184, 3219
Zero-point energy: 226.7 kcal/mol
Entropy at 298.15 K (vibrations below 60 cm^-1 counted as 60): 611.3 J/(mol K)
Rotational constants (GHz): 0.395, 0.138, 0.125